Conformers of COC(=O)C/C(=N\C[Si](C)(C)C)OC (computed, isolated molecules, atoms numbered as in the SMILES, hydrogens last, machine-learned potential, ±0.004 eV)

conformer: shape | energy above the lowest (eV)
1: C1-O2-C3-O4 -1°; O2-C3-C5-C6 65°; C3-C5-C6-N7 79°; C6-N7-C8-Si9 -118°; N7-C8-Si9-C10 -58° | 0.000
2: C1-O2-C3-O4 0°; O2-C3-C5-C6 180°; C3-C5-C6-N7 -83°; C6-N7-C8-Si9 130°; N7-C8-Si9-C10 -176° | 0.041
3: C1-O2-C3-O4 -1°; O2-C3-C5-C6 167°; C3-C5-C6-N7 -78°; C6-N7-C8-Si9 129°; N7-C8-Si9-C10 66° | 0.041
4: C1-O2-C3-O4 3°; O2-C3-C5-C6 63°; C3-C5-C6-N7 -147°; C6-N7-C8-Si9 102°; N7-C8-Si9-C10 172° | 0.049